**Electron affinities of radicals, computed (isolated molecules, 298.15 K, ±0.5 kcal/mol)**

| radical | anion | electron affinity (kcal/mol) |
| --- | --- | --- |
| CC(=O)OCOC(=O)[C](N)Cc1ccccc1 | CC(=O)OCOC(=O)[C-](N)Cc1ccccc1 | 34.7 |
| COC(=O)[C]1CCCCC1CN | COC(=O)[C-]1CCCCC1CN | 34.9 |
| CC(=O)OCOC(=O)C([NH])Cc1ccccc1 | CC(=O)OCOC(=O)C([NH-])Cc1ccccc1 | 40.7 |
| [N-]=[N+]=CC(=O)[CH]C1CC1 | [N-]=[N+]=CC(=O)[CH-]C1CC1 | 41.2 |
| [CH2]S(=O)CP(C)C | [CH2-]S(=O)CP(C)C | 43.2 |
| CP(C)[CH]S(C)=O | CP(C)[CH-]S(C)=O | 46.3 |
| O=C[CH]Cc1ccc(Cl)cc1 | O=C[CH-]Cc1ccc(Cl)cc1 | 49.8 |
| [CH2]C(=O)OCC(=O)c1ccccc1 | [CH2-]C(=O)OCC(=O)c1ccccc1 | 50.9 |
| CC(=O)O[CH]C(=O)c1ccccc1 | CC(=O)O[CH-]C(=O)c1ccccc1 | 51.8 |
| CC(C)(C)CNS(=O)(=O)[CH]Cl | CC(C)(C)CNS(=O)(=O)[CH-]Cl | 53.9 |
| [CH2]C(=O)OCOC(=O)C(N)Cc1ccccc1 | [CH2-]C(=O)OCOC(=O)C(N)Cc1ccccc1 | 54.5 |
| N#Cc1ccnc([NH])c1 | N#Cc1ccnc([NH-])c1 | 61.7 |
| [O]B(O)C1CC(Cl)N1 | [O-]B(O)C1CC(Cl)N1 | 74.3 |
| CC(C)(C)C[N]S(=O)(=O)CCl | CC(C)(C)C[N-]S(=O)(=O)CCl | 76.7 |
| NCc1scnc1CCc1ccccc1B([O])O | NCc1scnc1CCc1ccccc1B([O-])O | 83.8 |